Calculated heats of reaction (isolated molecules, 298.15 K, from a machine-learned potential, ±0.6 kcal/mol)

reaction: reaction enthalpy (kcal/mol) | ΔG (kcal/mol)
CC(C(N)=O)C(=O)O + CO (methanol) ⇌ COC(=O)C(C)C(N)=O + O (water): -5.4 | -4.1
CC(C(N)=O)C(=O)O + CN (methylamine) ⇌ CNC(=O)C(C)C(N)=O + O (water): -8.7 | -8.1
CC(C(N)=O)C(=O)O + ClCl (chlorine) ⇌ CC(Cl)(C(N)=O)C(=O)O + Cl (hydrogen chloride): -26.1 | -24.6
CC(C(N)=O)C(=O)O + ClCl (chlorine) ⇌ NC(=O)C(CCl)C(=O)O + Cl (hydrogen chloride): -27.2 | -26.4
CC(C(N)=O)C(=O)O + C (methane) ⇌ CC (ethane) + NC(=O)CC(=O)O: 3.4 | 2.2
CC(C(N)=O)C(=O)O + O (water) ⇌ CC(C(=O)O)C(=O)O + N (ammonia): 3.9 | 4.3
CC(C(N)=O)C(=O)O + C (methane) ⇌ CC(N)=O (acetamide) + CCC(=O)O (propionic acid): 2.7 | -1.2
CC(C(N)=O)C(=O)O ⇌ CCC(N)=O + O=C=O (carbon dioxide): -6.4 | -18.1
COCCCCCOC(C)=O + O (water) ⇌ CC(=O)O (acetic acid) + COCCCCCO: 3.7 | 3.0
COCCCCCOC(C)=O + C (methane) ⇌ CCCOC + CCCOC(C)=O: 1.9 | -1.1
COCCCCCOC(C)=O + ClCl (chlorine) ⇌ COC(Cl)CCCCOC(C)=O + Cl (hydrogen chloride): -35.7 | -34.3
COCCCCCOC(C)=O + ClCl (chlorine) ⇌ COCCCC(Cl)COC(C)=O + Cl (hydrogen chloride): -30.9 | -30.4
CN(C)C(=O)CF + ClCl (chlorine) ⇌ CN(CCl)C(=O)CF + Cl (hydrogen chloride): -30.7 | -29.6
CN(C)C(=O)CF + C (methane) ⇌ CCF + CN(C)C=O (N,N-dimethylformamide): 1.0 | -0.6
CN(C)C(=O)CF + ClCl (chlorine) ⇌ CN(C)C(=O)C(F)Cl + Cl (hydrogen chloride): -29.1 | -28.3
CN(C)C(=O)CF + C (methane) ⇌ CC(=O)N(C)C + CF (fluoromethane): 1.4 | 0.2
CN(C)C(=O)CF + O (water) ⇌ CNC (dimethylamine) + O=C(O)CF: 7.1 | 6.5
N#CC(N)(Br)CO ⇌ N#CC(N)=CO + Br (hydrogen bromide): 10.4 | -0.6
N#CC(N)(Br)CO + C (methane) ⇌ CC(N)(Br)C#N + CO (methanol): 5.3 | 3.1
N#CC(N)(Br)CO + Cl (hydrogen chloride) ⇌ N#CC(N)(Cl)CO + Br (hydrogen bromide): 2.0 | 2.0
N#CC(N)(Br)CO + N (ammonia) ⇌ N#CC(N)(N)CO + Br (hydrogen bromide): -0.9 | -0.1
N#CC(N)(Br)CO ⇌ N#CC(N)(Br)C=O + [H][H] (hydrogen): 20.8 | 11.8
N#CC(N)(Br)CO + C (methane) ⇌ CCO (ethanol) + N#CC(N)Br: 6.8 | 4.2
N#CC(N)(Br)CO + ClCl (chlorine) ⇌ N#CC(N)(Br)C(O)Cl + Cl (hydrogen chloride): -30.9 | -29.9
N#CC(N)(Br)CO + O (water) ⇌ NC(=O)C(N)(Br)CO: -27.8 | -15.6
Fc1ccc(C(F)(F)F)nc1 + ClCl (chlorine) ⇌ Fc1cnc(C(F)(F)F)cc1Cl + Cl (hydrogen chloride): -25.8 | -25.2
Fc1ccc(C(F)(F)F)nc1 + ClCl (chlorine) ⇌ Fc1ccc(C(F)(F)F)nc1Cl + Cl (hydrogen chloride): -27.8 | -27.2
Fc1ccc(C(F)(F)F)nc1 + O[N+](=O)[O-] (nitric acid) ⇌ O=[N+]([O-])c1cc(F)cnc1C(F)(F)F + O (water): -18.2 | -16.7
Fc1ccc(C(F)(F)F)nc1 + O[N+](=O)[O-] (nitric acid) ⇌ O=[N+]([O-])c1cc(C(F)(F)F)ncc1F + O (water): -19.3 | -17.9
ONc1cn[nH]c1 + O[N+](=O)[O-] (nitric acid) ⇌ O=[N+]([O-])c1[nH]ncc1NO + O (water): -29.4 | -27.5
ONc1cn[nH]c1 + O[N+](=O)[O-] (nitric acid) ⇌ O=[N+]([O-])c1n[nH]cc1NO + O (water): -28.9 | -27.1
ONc1cn[nH]c1 + ClCl (chlorine) ⇌ ONc1cn[nH]c1Cl + Cl (hydrogen chloride): -26.1 | -25.8
ONc1cn[nH]c1 + ClCl (chlorine) ⇌ ONc1c[nH]nc1Cl + Cl (hydrogen chloride): -28.1 | -27.7
CC(=O)N[SiH2]Cc1ccc(Cl)cc1 + O (water) ⇌ CC(=O)O (acetic acid) + N[SiH2]Cc1ccc(Cl)cc1: 4.5 | 2.3
CC(=O)N[SiH2]Cc1ccc(Cl)cc1 + ClCl (chlorine) ⇌ CC(=O)N[SiH2]C(Cl)c1ccc(Cl)cc1 + Cl (hydrogen chloride): -26.8 | -26.3
CC(=O)N[SiH2]Cc1ccc(Cl)cc1 + ClCl (chlorine) ⇌ CC(=O)N[SiH2]Cc1ccc(Cl)c(Cl)c1 + Cl (hydrogen chloride): -27.8 | -26.8
CC(=O)N[SiH2]Cc1ccc(Cl)cc1 + O[N+](=O)[O-] (nitric acid) ⇌ CC(=O)N[SiH2]Cc1ccc(Cl)c([N+](=O)[O-])c1 + O (water): -23.9 | -22.2
CC(=O)N[SiH2]Cc1ccc(Cl)cc1 + O[N+](=O)[O-] (nitric acid) ⇌ CC(=O)N[SiH2]Cc1ccc(Cl)cc1[N+](=O)[O-] + O (water): -27.8 | -25.2
CC(=O)N[SiH2]Cc1ccc(Cl)cc1 + ClCl (chlorine) ⇌ O=C(CCl)N[SiH2]Cc1ccc(Cl)cc1 + Cl (hydrogen chloride): -26.4 | -25.1
CC(=O)N[SiH2]Cc1ccc(Cl)cc1 + ClCl (chlorine) ⇌ CC(=O)N[SiH2]Cc1ccc(Cl)cc1Cl + Cl (hydrogen chloride): -29.5 | -28.6
CC(=O)N[SiH2]Cc1ccc(Cl)cc1 + C (methane) ⇌ C[SiH2]NC(C)=O + Cc1ccc(Cl)cc1: 3.4 | -0.4
CCCNC(=O)C(N)C(=O)OC + C (methane) ⇌ CCCNC(=O)CN + COC(C)=O (methyl acetate): 2.3 | -1.0
CCCNC(=O)C(N)C(=O)OC + ClCl (chlorine) ⇌ COC(=O)C(N)C(=O)NCC(C)Cl + Cl (hydrogen chloride): -33.3 | -32.3
CCCNC(=O)C(N)C(=O)OC + C (methane) ⇌ CC (ethane) + CCNC(=O)C(N)C(=O)OC: 2.1 | 1.0
CCCNC(=O)C(N)C(=O)OC + O (water) ⇌ CCCN + COC(=O)C(N)C(=O)O: 9.0 | 7.5
CCCNC(=O)C(N)C(=O)OC + O (water) ⇌ CCCNC(=O)C(N)C(=O)O + CO (methanol): -0.3 | -0.7
CCCNC(=O)C(N)C(=O)OC + ClCl (chlorine) ⇌ COC(=O)C(N)C(=O)NCCCCl + Cl (hydrogen chloride): -30.6 | -29.5